## Calculated geometry and vibrations of C#CC/C=C/C=C\C(=C)C, C10H12 (gas phase, Å, at the energy minimum)

Harmonic vibrations (cm^-1): 40, 58, 66, 158, 162, 193, 267, 308, 323, 336, 355, 375, 450, 544, 644, 649, 657, 699, 708, 780, 808, 842, 894, 906, 964, 976, 987, 1018, 1034, 1053, 1068, 1123, 1237, 1251, 1297, 1338, 1352, 1365, 1406, 1437, 1470, 1475, 1495, 1513, 1626, 1668, 1697, 2178, 3029, 3038, 3058, 3106, 3127, 3133, 3146, 3149, 3156, 3231, 3238, 3463
Zero-point energy: 485 kJ/mol
Entropy at 298.15 K (vibrations below 60 cm^-1 counted as 60): 435.3 J/(mol K)
Rotational constants (GHz): 2.475, 0.633, 0.507

22
C#CC/C=C/C=C\C(=C)C
C -0.5911 -2.8877 2.1292
C -0.7841 -2.9912 0.9442
C -1.0114 -3.1027 -0.4941
C -0.7413 -1.8400 -1.2644
C -0.3169 -0.6866 -0.7313
C -0.0774 0.4897 -1.5469
C 0.3501 1.7200 -1.1885
C 0.7113 2.2725 0.1157
C 1.1107 3.5550 0.1675
C 0.6477 1.4556 1.3740
H -0.4247 -2.8089 3.1745
H -2.0436 -3.4178 -0.6666
H -0.3856 -3.9069 -0.8895
H -0.9123 -1.9047 -2.3339
H -0.1545 -0.6475 0.3345
H -0.2750 0.3488 -2.6046
H 0.4487 2.4345 -1.9982
H 1.3906 4.0174 1.1034
H 1.1637 4.1611 -0.7264
H -0.3647 1.0985 1.5634
H 1.2983 0.5833 1.3138
H 0.9616 2.0576 2.2240